# Bond dissociation enthalpies, computed (isolated molecules, 298.15 K, some bonds left out, ±1.9 kJ/mol)

## CCOCNC(C)=O

| bond | radicals formed | bond dissociation enthalpy (kJ/mol) |
| --- | --- | --- |
| N-H | CCOC[N]C(C)=O + [H] (hydrogen atom) | 454.2 |
| C-H | [CH2]COCNC(C)=O + [H] (hydrogen atom) | 428.6 |
| C-H | [CH2]C(=O)NCOCC + [H] (hydrogen atom) | 411.8 |
| C-N | CCOC[NH] + C[C]=O (acetyl radical) | 405.0 |
| C-N | [CH2]OCC + CC([NH])=O | 400.8 |
| C-H | C[CH]OCNC(C)=O + [H] (hydrogen atom) | 399.3 |
| C-H | CCO[CH]NC(C)=O + [H] (hydrogen atom) | 396.0 |
| C-C | [CH3] (methyl radical) + [CH2]OCNC(C)=O | 373.3 |
| C-C | CCOCN[C]=O + [CH3] (methyl radical) | 369.0 |
| C-O | [CH2]C (ethyl radical) + CC(=O)NC[O] | 362.3 |
| C-O | CC[O] + [CH2]NC(C)=O | 346.8 |

## O=C(O)C(=O)CBr

| bond | radicals formed | bond dissociation enthalpy (kJ/mol) |
| --- | --- | --- |
| C-O | O=[C]C(=O)CBr + [OH] (hydroxyl radical) | 441.4 |
| C-H | O=C(O)C(=O)[CH]Br + [H] (hydrogen atom) | 369.8 |
| C-C | O=[C]C(=O)O + [CH2]Br | 347.8 |
| C-C | O=[C]O + O=[C]CBr | 327.8 |
| C-Br | [CH2]C(=O)C(=O)O + [Br] (bromine atom) | 246.0 |

## COC1CCCCNC1

| bond | radicals formed | bond dissociation enthalpy (kJ/mol) |
| --- | --- | --- |
| C-H | COC1[CH]CCCNC1 + [H] (hydrogen atom) | 410.9 |
| C-H | COC1C[CH]CCNC1 + [H] (hydrogen atom) | 410.8 |
| C-H | COC1CC[CH]CNC1 + [H] (hydrogen atom) | 403.7 |
| C-H | [CH2]OC1CCCCNC1 + [H] (hydrogen atom) | 401.2 |
| N-H | COC1CCCC[N]C1 + [H] (hydrogen atom) | 396.8 |
| C-H | CO[C]1CCCCNC1 + [H] (hydrogen atom) | 395.3 |
| C-H | COC1[CH]NCCCC1 + [H] (hydrogen atom) | 384.3 |
| C-H | COC1CCC[CH]NC1 + [H] (hydrogen atom) | 379.2 |
| C-O | C[O] (methoxy radical) + [CH]1CCCCNC1 | 353.9 |
| C-O | [CH3] (methyl radical) + [O]C1CCCCNC1 | 347.6 |

## COC(CS)N=O

| bond | radicals formed | bond dissociation enthalpy (kJ/mol) |
| --- | --- | --- |
| C-H | [CH2]OC(CS)N=O + [H] (hydrogen atom) | 409.2 |
| C-H | COC([CH]S)N=O + [H] (hydrogen atom) | 380.1 |
| S-H | COC(C[S])N=O + [H] (hydrogen atom) | 368.2 |
| C-H | CO[C](CS)N=O + [H] (hydrogen atom) | 284.7 |
| C-O | C[O] (methoxy radical) + O=N[CH]CS | 241.5 |
| C-C | CO[CH]N=O + [CH2]S | 227.6 |
| C-N | CO[CH]CS + [N]=O | 148.1 |

## C=CC1CC1CC#N

| bond | radicals formed | bond dissociation enthalpy (kJ/mol) |
| --- | --- | --- |
| C-C | [CH2]C1CC1C=C + [C]#N | 487.7 |
| C-H | [CH]=CC1CC1CC#N + [H] (hydrogen atom) | 464.8 |
| C-C | [CH]=C (vinyl radical) + N#CCC1[CH]C1 | 459.8 |
| C-H | C=CC1[CH]C1CC#N + [H] (hydrogen atom) | 456.4 |
| C-H | C=CC1C[C]1CC#N + [H] (hydrogen atom) | 449.5 |
| C-H | C=[C]C1CC1CC#N + [H] (hydrogen atom) | 446.4 |
| C-H | C=C[C]1CC1CC#N + [H] (hydrogen atom) | 398.7 |
| C-C | C=CC1[CH]C1 + [CH2]C#N | 380.1 |
| C-H | C=CC1CC1[CH]C#N + [H] (hydrogen atom) | 371.8 |